# Geometry of CN(C)[C@@H]1CO1, C4H9NO (calculated, gas phase, Å, at the energy minimum)

15
C4H9NO
H -0.0972 -1.5865 -0.4296
H -1.3826 -0.2448 2.0723
H -0.4927 2.0163 -1.2062
H 2.2177 0.1917 0.3760
H -1.7501 0.9220 -0.6179
H -1.6317 -2.0001 1.5513
C 1.5673 0.5571 -0.4147
O 0.3867 -1.3207 1.5992
C -0.1492 -0.8529 0.3796
H -0.6602 0.4032 -1.9215
C -0.7267 0.9770 -0.9850
H 1.8236 1.5922 -0.6302
H 1.7401 -0.0404 -1.3224
N 0.1851 0.4877 0.0352
C -1.0301 -1.1018 1.5142

Rotational constants (GHz): 6.549, 2.908, 2.208